Bonds broken and formed (computed, gas phase, 298.15 K, bond dissociation enthalpies in kJ/mol, from a machine-learned potential, ±3 kJ/mol)

CC(=O)NC1CCCC(Cc2ccccc2)O1 + F → CF + O=CNC1CCCC(Cc2ccccc2)O1
Broken: C-C in CC(=O)NC1CCCC(Cc2ccccc2)O1 374.0, F-H in F 570.3
Formed: C-F in CF 461.5, C-H in O=CNC1CCCC(Cc2ccccc2)O1 394.1
ΔH = 944.3 - 855.6 = 88.7 kJ/mol